Distorted molecules: computed positions (Å) and forces (eV/Å, ±0.009); atoms in the order of the SMILES, hydrogens last

C[S@@](=O)c1ccnc(-c2ccco2)n1:

Energy above the relaxed shape: 10.737 eV

atom,x (Å),y (Å),z (Å),Fx (eV/Å),Fy (eV/Å),Fz (eV/Å)
C1,1.916,-2.989,0.649,-8.592,-1.759,-11.036
S2,-0.025,-3.148,1.073,1.298,7.883,-16.465
O3,0.125,-3.647,2.252,0.411,-7.270,17.458
C4,-0.327,-1.177,1.194,2.272,-7.233,-9.392
C5,-0.895,-0.919,2.342,-0.299,4.535,-0.115
C6,-1.118,0.414,2.302,0.418,-0.484,-3.497
N7,-0.950,1.191,1.173,-2.487,3.720,7.859
C8,-0.534,0.807,0.143,3.818,-8.128,-12.219
C9,-0.267,1.454,-1.284,-6.477,6.655,14.372
C10,-0.663,2.766,-1.286,4.774,-2.396,-7.923
C11,-0.069,3.098,-2.695,-4.302,3.620,0.342
C12,0.138,1.946,-3.310,3.736,-2.476,-0.956
O13,0.169,0.982,-2.251,4.059,-5.825,-9.889
N14,-0.265,-0.725,-0.181,-0.364,3.092,7.336
H15,1.783,-2.228,-0.345,0.487,-2.203,1.783
H16,2.266,-3.843,0.296,1.991,-3.623,-0.477
H17,2.137,-2.317,1.176,4.349,8.319,8.897
H18,-0.970,-1.532,3.143,-0.148,-1.868,2.269
H19,-1.428,0.896,3.080,-1.983,3.080,4.421
H20,-1.029,3.403,-0.653,-1.893,3.051,3.672
H21,-0.311,4.021,-3.355,0.858,-1.403,1.599
H22,0.806,1.620,-4.220,-1.927,0.709,1.961

C=C[C@@H](OC/C=C\C)[S@@](C)=O:

Energy above the relaxed shape: 10.160 eV

atom,x (Å),y (Å),z (Å),Fx (eV/Å),Fy (eV/Å),Fz (eV/Å)
C1,2.263,-0.948,-2.223,-1.828,-11.474,-9.015
C2,1.154,-1.151,-1.755,-11.840,-0.186,2.183
C3,0.330,-0.025,-0.879,5.666,-3.285,-0.450
O4,1.428,0.655,-0.256,-0.116,-0.409,-4.813
C5,1.109,1.129,0.922,-2.275,8.878,1.706
C6,0.996,0.201,1.970,0.631,-5.085,7.217
C7,-0.030,-0.245,2.870,-0.099,5.060,-4.555
C8,-1.380,0.586,2.527,-1.444,-7.616,3.451
S9,-0.828,0.860,-1.806,7.851,16.067,7.531
C10,-1.739,-0.202,-2.172,-10.157,-13.525,-6.135
O11,-1.435,1.827,-0.536,0.942,-2.842,-4.040
H12,2.653,-1.872,-2.867,-0.586,2.263,1.050
H13,2.886,-0.447,-1.905,10.604,9.623,5.140
H14,0.394,-1.947,-2.153,1.859,1.163,0.807
H15,0.031,-0.535,-0.022,-2.462,-1.194,0.964
H16,1.840,1.985,1.087,-0.029,-1.562,0.566
H17,0.141,2.111,0.858,2.062,-3.475,0.126
H18,1.988,-0.247,2.398,-1.252,0.670,-1.500
H19,0.062,-0.876,3.760,0.157,0.283,-0.687
H20,-1.821,0.951,3.453,0.194,0.897,-0.439
H21,-2.220,-0.500,2.458,1.918,2.993,-0.199
H22,-1.457,1.040,1.596,0.071,1.162,-1.204
H23,-2.724,0.059,-2.684,1.565,0.304,0.382
H24,-2.090,-0.912,-1.408,0.382,0.082,0.064
H25,-1.091,-0.831,-3.013,-1.817,1.203,1.850